Geometry (computed, gas phase, Å, at the energy minimum):

**OB(O)/C=C/C=C\C=C/c1ccncc1, C11H12BNO2**

Rotational constants (GHz): 2.407, 0.163, 0.156

27
C11H12BNO2
C 5.02 0.50 -1.02
H 6.07 0.31 -0.82
C -2.42 -0.18 0.83
C 2.71 -0.14 -0.85
H -1.59 1.81 0.93
H -5.28 -2.78 1.20
C 3.46 1.86 -1.94
C 0.46 -0.82 0.07
C 1.69 -1.10 -0.42
C -3.67 0.15 1.20
B -4.80 -0.91 1.32
N 4.75 1.63 -1.68
H 4.35 -1.30 -0.07
H 3.24 2.77 -2.50
H -0.17 -1.66 0.32
C -0.06 0.50 0.35
H 0.63 1.33 0.29
O -4.51 -2.22 1.10
H 1.98 -2.14 -0.48
H -3.87 1.20 1.41
C -1.34 0.78 0.71
C 4.06 -0.40 -0.60
C 2.42 1.03 -1.56
H 1.40 1.27 -1.84
O -6.09 -0.59 1.65
H -6.23 0.35 1.79
H -2.21 -1.22 0.62

**O/C=C/C=C/C=C/OC(F)(F)F, C7H7F3O2**

Rotational constants (GHz): 4.527, 0.212, 0.210

19
C7H7F3O2
F -4.23 0.55 1.96
C 2.43 -1.26 -0.79
C 3.33 -1.40 -1.76
C -0.82 0.61 -0.14
H 3.24 -0.90 -2.72
H -1.70 0.30 1.79
O -2.83 1.60 0.59
C -1.73 0.77 0.82
H 4.50 -2.59 -0.85
O 4.45 -2.17 -1.71
H 0.45 -0.75 0.98
H 2.57 -1.78 0.15
H -0.96 1.13 -1.08
F -3.11 2.22 2.70
C -3.69 1.72 1.61
C 0.34 -0.24 0.03
F -4.66 2.53 1.23
C 1.27 -0.42 -0.93
H 1.15 0.10 -1.88

**O/C=C/C=C/C=C\c1ccco1, C10H10O2**

Rotational constants (GHz): 2.714, 0.313, 0.281

22
C10H10O2
H -0.38 0.17 0.49
C 2.35 -0.61 -0.13
C 1.58 -0.61 -1.34
H -2.29 0.27 -1.90
C 0.27 -0.32 -1.53
C -4.25 1.02 -0.27
O -5.26 1.41 0.55
H -0.10 -0.39 -2.54
H 4.37 -1.20 -0.70
C 3.93 -0.75 1.46
H -2.70 0.86 1.13
C -0.70 0.08 -0.54
C -2.99 0.76 0.09
O 1.78 -0.28 1.07
H 2.45 -0.13 3.02
C 3.67 -0.91 0.07
H -4.92 1.47 1.45
H 2.16 -0.90 -2.21
H -4.59 0.94 -1.30
H 4.86 -0.89 1.98
C -1.98 0.36 -0.86
C 2.75 -0.37 2.01

**O/C=C/C=C\C=C/c1ccco1, C10H10O2**

Rotational constants (GHz): 4.293, 0.294, 0.275

22
C10H10O2
H -1.67 0.75 -0.33
H 0.79 -0.96 0.47
H -0.75 -2.51 1.35
C 3.70 0.74 -0.55
O 2.39 0.44 -0.33
O -4.72 -2.43 1.51
C 0.22 1.45 -0.78
C -0.26 -0.72 0.39
H -2.95 -3.33 1.90
C -3.36 -2.44 1.45
C -1.15 -1.61 0.90
H -5.04 -1.63 1.10
C 3.82 1.92 -1.19
C 2.49 2.40 -1.39
H -3.06 -0.62 0.46
H 2.19 3.31 -1.87
H -0.23 2.33 -1.23
H 4.74 2.39 -1.49
C -0.62 0.52 -0.25
H 4.41 0.01 -0.19
C 1.65 1.46 -0.85
C -2.59 -1.49 0.90

**O/C=C/C=C/C=C/c1ccncc1, C11H11NO**

Rotational constants (GHz): 4.445, 0.202, 0.193

24
C11H11NO
C -2.53 1.38 0.41
C 0.09 -0.07 -0.11
H -4.44 2.28 0.05
C -3.06 2.11 2.97
O 4.51 -2.92 -3.32
H -2.39 1.11 -0.63
H 1.10 -1.02 -2.39
H 1.98 -0.90 0.54
C 3.00 -1.86 -1.78
H -3.29 2.41 3.98
C -1.87 1.45 2.69
N -3.98 2.40 2.04
H 5.04 -3.03 -2.52
H 2.73 -2.13 -3.87
H -0.54 0.08 -0.98
C 1.34 -0.74 -0.33
C -0.32 0.38 1.10
C 3.36 -2.28 -3.00
H 0.33 0.21 1.95
C -1.57 1.07 1.38
H 3.66 -2.03 -0.93
C -3.69 2.03 0.79
H -1.17 1.24 3.49
C 1.74 -1.18 -1.54

**O/C=C/C=C/C=C\c1ccncc1, C11H11NO**

Rotational constants (GHz): 1.947, 0.274, 0.247

24
C11H11NO
H -2.68 -0.49 4.50
H 0.72 2.60 -0.30
C -0.45 0.40 2.11
H 0.03 2.50 1.94
C 0.39 1.64 0.08
N -1.40 -1.81 3.59
C 0.02 1.58 1.38
C 0.33 0.57 -0.90
H 1.64 0.83 -4.72
H 1.23 1.67 -2.44
C 1.20 -0.10 -4.41
H -1.90 1.50 3.27
C 0.79 0.72 -2.16
H -0.01 -2.93 2.56
C 0.09 -0.88 1.94
H 0.91 -1.05 1.26
C -1.90 -0.59 3.76
C -1.46 0.53 3.07
C -0.42 -1.93 2.69
O 1.19 -1.00 -5.43
H -0.12 -0.37 -0.61
C 0.73 -0.30 -3.17
H 0.79 -1.82 -5.12
H 0.29 -1.26 -2.91